## Deprotonation enthalpies, calculated (isolated molecules, 298.15 K, from a machine-learned potential, ±2 kJ/mol)

### COC(=O)COS(C)(=O)=O

| ion formed | atom | deprotonation enthalpy (kJ/mol) |
| --- | --- | --- |
| COC(=O)[CH-]OS(C)(=O)=O | C | 1478.8 |
| [CH2-]S(=O)(=O)OCC(=O)OC | C | 1507.1 |

### COCCOS(C)(=O)=O

| ion formed | atom | deprotonation enthalpy (kJ/mol) |
| --- | --- | --- |
| [CH2-]S(=O)(=O)OCCOC | C | 1521.7 |

### COCOS(C)(=O)=O

| ion formed | atom | deprotonation enthalpy (kJ/mol) |
| --- | --- | --- |
| [CH2-]S(=O)(=O)OCOC | C | 1511.3 |

### CS(=O)(=O)COS(C)(=O)=O

| ion formed | atom | deprotonation enthalpy (kJ/mol) |
| --- | --- | --- |
| [CH2-]S(=O)(=O)OCS(C)(=O)=O | C | 1456.5 |
| CS(=O)(=O)[CH-]OS(C)(=O)=O | C | 1460.3 |
| [CH2-]S(=O)(=O)COS(C)(=O)=O | C | 1471.0 |

### CS(=O)(=O)OCB(O)O

| ion formed | atom | deprotonation enthalpy (kJ/mol) |
| --- | --- | --- |
| CS(=O)(=O)OCB([O-])O | O | 1425.3 |
| [CH2-]S(=O)(=O)OCB(O)O | C | 1481.6 |

### CS(=O)(=O)OCC#N

| ion formed | atom | deprotonation enthalpy (kJ/mol) |
| --- | --- | --- |
| [CH2-]S(=O)(=O)OCC#N | C | 1461.9 |
| CS(=O)(=O)O[CH-]C#N | C | 1494.7 |

### CS(=O)(=O)OCC(F)(F)F

| ion formed | atom | deprotonation enthalpy (kJ/mol) |
| --- | --- | --- |
| [CH2-]S(=O)(=O)OCC(F)(F)F | C | 1476.5 |

### CS(=O)(=O)OCC(F)F

| ion formed | atom | deprotonation enthalpy (kJ/mol) |
| --- | --- | --- |
| [CH2-]S(=O)(=O)OCC(F)F | C | 1480.7 |